**Deprotonation enthalpies (computed, gas phase, 298.15 K, ±0.4 kcal/mol)**

**[N-]=[N+]=NCB(O)O**

{"ion_formed": "[N-]=[N+]=NCB([O-])O", "atom": "O", "deprotonation_enthalpy_kcal_per_mol": 351.0}

**[N-]=[N+]=NCC(N)=O**

{"ion_formed": "[N-]=[N+]=NCC([NH-])=O", "atom": "N", "deprotonation_enthalpy_kcal_per_mol": 351.5}
{"ion_formed": "[N-]=[N+]=N[CH-]C(N)=O", "atom": "C", "deprotonation_enthalpy_kcal_per_mol": 361.0}

**[N-]=[N+]=NCC=O**

{"ion_formed": "[N-]=[N+]=N[CH-]C=O", "atom": "C", "deprotonation_enthalpy_kcal_per_mol": 349.5}

**[N-]=[N+]=NCCC(=O)O**

{"ion_formed": "[N-]=[N+]=NCCC(=O)[O-]", "atom": "O", "deprotonation_enthalpy_kcal_per_mol": 337.9}
{"ion_formed": "[N-]=[N+]=NC[CH-]C(=O)O", "atom": "C", "deprotonation_enthalpy_kcal_per_mol": 356.5}

**[N-]=[N+]=NCCCO**

{"ion_formed": "[N-]=[N+]=NCCC[O-]", "atom": "O", "deprotonation_enthalpy_kcal_per_mol": 368.2}

**[N-]=[N+]=NCCO**

{"ion_formed": "[N-]=[N+]=NCC[O-]", "atom": "O", "deprotonation_enthalpy_kcal_per_mol": 366.9}